# Calculated reaction energies (gas phase, 298.15 K, ±0.7 kcal/mol)

reaction: type | reaction enthalpy (kcal/mol) | ΔG (kcal/mol)
CC#CCOC(=O)Cc1ccc(OC)cc1 + chlorine, ClCl → CC#CCOC(=O)C(Cl)c1ccc(OC)cc1 + hydrogen chloride, Cl: chlorination of a saturated carbon | -25.6 | -24.9
CC#CCOC(=O)Cc1ccc(OC)cc1 + chlorine, ClCl → CC#CCOC(=O)Cc1ccc(OC)cc1Cl + hydrogen chloride, Cl: chlorination of the aromatic ring | -29.9 | -28.9
CC#CCOC(=O)Cc1ccc(OC)cc1 + nitric acid, O[N+](=O)[O-] → CC#CCOC(=O)Cc1ccc(OC)c([N+](=O)[O-])c1 + water, O: nitration of the aromatic ring with nitric acid | -25.9 | -23.7
CC#CCOC(=O)Cc1ccc(OC)cc1 + water, O → CC#CCO + COc1ccc(CC(=O)O)cc1: hydrolysis of the C(=O)-O bond | 3.7 | 1.4
CC#CCOC(=O)Cc1ccc(OC)cc1 + chlorine, ClCl → CC#CCOC(=O)Cc1ccc(OCCl)cc1 + hydrogen chloride, Cl: chlorination of a saturated carbon | -30.1 | -29.2
CC#CCOC(=O)Cc1ccc(OC)cc1 + hydrogen, [H][H] → CC=CCOC(=O)Cc1ccc(OC)cc1: hydrogenation of the C#C bond to C=C | -40.9 | -31.3
CC#CCOC(=O)Cc1ccc(OC)cc1 + nitric acid, O[N+](=O)[O-] → CC#CCOC(=O)Cc1ccc(OC)cc1[N+](=O)[O-] + water, O: nitration of the aromatic ring with nitric acid | -29.6 | -27.3
CC#CCOC(=O)Cc1ccc(OC)cc1 + chlorine, ClCl → CC#CCOC(=O)Cc1ccc(OC)c(Cl)c1 + hydrogen chloride, Cl: chlorination of the aromatic ring | -28.3 | -26.9
CC(=O)CC(=O)OCC#N + methane, C → CC(=O)OCC#N + acetone, CC(C)=O: exchange of groups with methane | -0.1 | -2.9
CC(=O)CC(=O)OCC#N + chlorine, ClCl → N#CCOC(=O)CC(=O)CCl + hydrogen chloride, Cl: chlorination of a saturated carbon | -25.0 | -23.8
CC(=O)CC(=O)OCC#N + hydrogen cyanide, C#N → CC(O)(C#N)CC(=O)OCC#N: addition of hydrogen cyanide to the carbonyl group | -13.0 | -0.5
CC(=O)CC(=O)OCC#N + water, O → CC(=O)CC(=O)O + N#CCO: hydrolysis of the C(=O)-O bond | 2.2 | 1.0
CC(=O)CC(=O)OCC#N + methanol, CO → COC(C)(O)CC(=O)OCC#N: addition of methanol to the carbonyl group | -12.7 | 1.7
CC(=O)CC(=O)OCC#N + chlorine, ClCl → CC(=O)C(Cl)C(=O)OCC#N + hydrogen chloride, Cl: chlorination of a saturated carbon | -22.5 | -21.6
CC(=O)CC(=O)OCC#N + hydrogen, [H][H] → CC(O)CC(=O)OCC#N: hydrogenation of the C=O bond | -17.8 | -8.1
CC(=O)CC(=O)OCC#N + hydroxylamine, NO → CC(CC(=O)OCC#N)=NO + water, O: oxime formation | -11.7 | -9.9
CC(=O)CC(=O)OCC(=O)O + hydrogen, [H][H] → CC(O)CC(=O)OCC(=O)O: hydrogenation of the C=O bond | -16.9 | -7.1
CC(=O)CC(=O)OCC(=O)O + methanol, CO → COC(C)(O)CC(=O)OCC(=O)O: addition of methanol to the carbonyl group | -12.1 | 1.7
CC(=O)CC(=O)OCC(=O)O + water, O → CC(O)(O)CC(=O)OCC(=O)O: hydration of the carbonyl group | -8.3 | 4.7
CC(=O)CC(=O)OCC(=O)O + chlorine, ClCl → CC(=O)CC(=O)OC(Cl)C(=O)O + hydrogen chloride, Cl: chlorination of a saturated carbon | -23.7 | -22.7
CC(=O)CC(=O)OCC(=O)O + methanol, CO → COC(=O)COC(=O)CC(C)=O + water, O: esterification with methanol | -5.4 | -4.1
CC(=O)CC(=O)OCC(=O)O → COC(=O)CC(C)=O + carbon dioxide, O=C=O: loss of carbon dioxide | -6.9 | -18.5
CC(=O)CC(=O)OCC(=O)O + water, O → CC(=O)CC(=O)O + O=C(O)CO: hydrolysis of the C(=O)-O bond | 2.1 | 0.0
CC(=O)CC(=O)OCC(=O)O + hydrogen cyanide, C#N → CC(O)(C#N)CC(=O)OCC(=O)O: addition of hydrogen cyanide to the carbonyl group | -13.2 | -1.1
CC(=O)CC(=O)OCC(N)=O + methanol, CO → COC(C)(O)CC(=O)OCC(N)=O: addition of methanol to the carbonyl group | -10.6 | 3.8
CC(=O)CC(=O)OCC(N)=O + hydrogen cyanide, C#N → CC(O)(C#N)CC(=O)OCC(N)=O: addition of hydrogen cyanide to the carbonyl group | -11.7 | 0.5
CC(=O)CC(=O)OCC(N)=O + chlorine, ClCl → NC(=O)COC(=O)CC(=O)CCl + hydrogen chloride, Cl: chlorination of a saturated carbon | -23.8 | -23.0
CC(=O)CC(=O)OCC(N)=O + methane, C → acetaldehyde, CC=O + CCC(=O)OCC(N)=O: exchange of groups with methane | 10.1 | 7.0
CC(=O)CC(=O)OCC(N)=O + methylamine, CN → CN=C(C)CC(=O)OCC(N)=O + water, O: imine formation with methylamine | -1.9 | -0.6
CC(=O)CC(=O)OCC(N)=O + methane, C → CC(=O)OCC(N)=O + acetone, CC(C)=O: exchange of groups with methane | 3.2 | -0.7
CC(=O)CC(=O)OCC(N)=O + chlorine, ClCl → CC(=O)CC(=O)OC(Cl)C(N)=O + hydrogen chloride, Cl: chlorination of a saturated carbon | -24.8 | -24.0
CC(=O)CC(=O)OCC(N)=O + hydroxylamine, NO → CC(CC(=O)OCC(N)=O)=NO + water, O: oxime formation | -9.6 | -7.5
CC(=O)CC(=O)OCC1CC1 + water, O → CC(O)(O)CC(=O)OCC1CC1: hydration of the carbonyl group | -9.2 | 3.2
CC(=O)CC(=O)OCC1CC1 + methylamine, CN → CN=C(C)CC(=O)OCC1CC1 + water, O: imine formation with methylamine | -1.1 | 0.0
CC(=O)CC(=O)OCC1CC1 + hydrogen cyanide, C#N → CC(O)(C#N)CC(=O)OCC1CC1: addition of hydrogen cyanide to the carbonyl group | -14.0 | -1.9
CC(=O)CC(=O)OCC1CC1 + hydroxylamine, NO → CC(CC(=O)OCC1CC1)=NO + water, O: oxime formation | -11.4 | -9.9
CC(=O)CC(=O)OCC1CC1 + hydrogen, [H][H] → CC(O)CC(=O)OCC1CC1: hydrogenation of the C=O bond | -16.7 | -7.2
CC(=O)CC(=O)OCC1CC1 + hydrogen, [H][H] → CCCCOC(=O)CC(C)=O: opening of the three-membered ring with hydrogen | -35.8 | -28.5
CC(=O)CC(=O)OCC1CC1 + methane, C → CC(=O)OCC1CC1 + acetone, CC(C)=O: exchange of groups with methane | 0.5 | -2.6
CC(=O)CC(=O)OCC1CC1 + hydrogen, [H][H] → CC(=O)CC(=O)OCC(C)C: opening of the three-membered ring with hydrogen | -37.7 | -30.0
CC(=O)CC(=O)OCCN + hydrogen cyanide, C#N → CC(O)(C#N)CC(=O)OCCN: addition of hydrogen cyanide to the carbonyl group | -14.1 | -1.6
CC(=O)CC(=O)OCCN + water, O → CC(=O)CC(=O)O + ethanolamine, NCCO: hydrolysis of the C(=O)-O bond | 2.7 | 1.8
CC(=O)CC(=O)OCCN + methane, C → CCOC(=O)CC(C)=O + methylamine, CN: exchange of groups with methane | 4.6 | 2.5
CC(=O)CC(=O)OCCN + hydrogen, [H][H] → CC(O)CC(=O)OCCN: hydrogenation of the C=O bond | -16.9 | -7.0
CC(=O)CC(=O)OCCN + chlorine, ClCl → CC(=O)CC(=O)OC(Cl)CN + hydrogen chloride, Cl: chlorination of a saturated carbon | -30.8 | -29.9
CC(=O)CC(=O)OCCN + methylamine, CN → CN=C(C)CC(=O)OCCN + water, O: imine formation with methylamine | -1.3 | 0.9
CC(=O)CC(=O)OCCN + water, O → CC(O)(O)CC(=O)OCCN: hydration of the carbonyl group | -10.5 | 3.0
CC(=O)CC(=O)OCCN + hydroxylamine, NO → CC(CC(=O)OCCN)=NO + water, O: oxime formation | -11.7 | -10.0
CC(=O)CC(=O)OCNC(C)=O + methane, C → ethane, CC + CC(=O)CC(=O)OCNC=O: exchange of groups with methane | 9.5 | 9.3
CC(=O)CC(=O)OCNC(C)=O + chlorine, ClCl → CC(=O)NCOC(=O)C(Cl)C(C)=O + hydrogen chloride, Cl: chlorination of a saturated carbon | -23.6 | -22.7
CC(=O)CC(=O)OCNC(C)=O + hydrogen cyanide, C#N → CC(=O)NCOC(=O)CC(C)(O)C#N: addition of hydrogen cyanide to the carbonyl group | -14.8 | -1.6
CC(=O)CC(=O)OCNC(C)=O + water, O → CC(=O)CC(=O)O + CC(=O)NCO: hydrolysis of the C(=O)-O bond | 2.6 | 1.1
CC(=O)CC(=O)OCNC(C)=O + hydroxylamine, NO → CC(=O)NCOC(=O)CC(C)=NO + water, O: oxime formation | -11.4 | -9.1
CC(=O)CC(=O)OCNC(C)=O + water, O → CC(=O)NCOC(=O)CC(C)(O)O: hydration of the carbonyl group | -6.5 | 5.9
CC(=O)CC(=O)OCNC(C)=O + water, O → CC(=O)CC(=O)OCN + acetic acid, CC(=O)O: hydrolysis of the C(=O)-N bond | 4.2 | 2.4
CC(=O)CC(=O)OCNC(C)=O + methylamine, CN → CN=C(C)CC(=O)OCNC(C)=O + water, O: imine formation with methylamine | -1.6 | 1.2
CC(=O)CC(=O)OCO + methanol, CO → COC(C)(O)CC(=O)OCO: addition of methanol to the carbonyl group | -12.6 | 1.8
CC(=O)CC(=O)OCO + water, O → CC(=O)CC(=O)O + OCO: hydrolysis of the C(=O)-O bond | 3.3 | 2.3
CC(=O)CC(=O)OCO + water, O → CC(O)(O)CC(=O)OCO: hydration of the carbonyl group | -9.3 | 3.6
CC(=O)CC(=O)OCO + methane, C → 2-butanone, CCC(C)=O + O=COCO: exchange of groups with methane | 7.4 | 5.2
CC(=O)CC(=O)OCO + hydrogen cyanide, C#N → CC(O)(C#N)CC(=O)OCO: addition of hydrogen cyanide to the carbonyl group | -13.6 | -1.1
CC(=O)CC(=O)OCO + methylamine, CN → CN=C(C)CC(=O)OCO + water, O: imine formation with methylamine | -1.6 | -0.2
CC(=O)CC(=O)OCO → CC(=O)CC(=O)OC=O + hydrogen, [H][H]: loss of hydrogen from the alcohol | 15.1 | 5.8
CC(=O)CC(=O)OCO + chlorine, ClCl → CC(=O)CC(=O)OC(O)Cl + hydrogen chloride, Cl: chlorination of a saturated carbon | -29.3 | -28.4
CC(=O)CC(=O)OCOC(C)=O + chlorine, ClCl → CC(=O)OCOC(=O)C(Cl)C(C)=O + hydrogen chloride, Cl: chlorination of a saturated carbon | -23.9 | -23.3
CC(=O)CC(=O)OCOC(C)=O + water, O → CC(=O)CC(=O)OCO + acetic acid, CC(=O)O: hydrolysis of the C(=O)-O bond | -1.3 | -3.2
CC(=O)CC(=O)OCOC(C)=O + hydroxylamine, NO → CC(=O)OCOC(=O)CC(C)=NO + water, O: oxime formation | -11.4 | -10.2
CC(=O)CC(=O)OCOC(C)=O + methane, C → ethane, CC + CC(=O)CC(=O)OCOC=O: exchange of groups with methane | 11.1 | 10.1
CC(=O)CC(=O)OCOC(C)=O + hydrogen cyanide, C#N → CC(=O)OCOC(=O)CC(C)(O)C#N: addition of hydrogen cyanide to the carbonyl group | -12.8 | -0.9
CC(=O)CC(=O)OCOC(C)=O + methanol, CO → COC(C)(O)CC(=O)OCOC(C)=O: addition of methanol to the carbonyl group | -12.5 | 1.4
CC(=O)CC(=O)OCOC(C)=O + water, O → CC(=O)OCOC(=O)CC(C)(O)O: hydration of the carbonyl group | -7.8 | 4.3
CC(=O)CC(=O)OCOC(C)=O + methylamine, CN → CN=C(C)CC(=O)OCOC(C)=O + water, O: imine formation with methylamine | -0.6 | 0.2
CC(=O)CC(=O)OCS + methane, C → acetaldehyde, CC=O + CCC(=O)OCS: exchange of groups with methane | 7.0 | 4.7
CC(=O)CC(=O)OCS + methylamine, CN → CN=C(C)CC(=O)OCS + water, O: imine formation with methylamine | -1.4 | -0.4
CC(=O)CC(=O)OCS + hydrogen, [H][H] → CC(O)CC(=O)OCS: hydrogenation of the C=O bond | -17.7 | -8.3
CC(=O)CC(=O)OCS + methane, C → CC(=O)OCS + acetone, CC(C)=O: exchange of groups with methane | 0.1 | -2.9
CC(=O)CC(=O)OCS + chlorine, ClCl → O=C(CCl)CC(=O)OCS + hydrogen chloride, Cl: chlorination of a saturated carbon | -25.4 | -24.4
CC(=O)CC(=O)OCS + hydrogen cyanide, C#N → CC(O)(C#N)CC(=O)OCS: addition of hydrogen cyanide to the carbonyl group | -13.5 | -1.4
CC(=O)CC(=O)OCS + methanol, CO → COC(C)(O)CC(=O)OCS: addition of methanol to the carbonyl group | -12.7 | 1.3
CC(=O)CC(=O)OCS + hydroxylamine, NO → CC(CC(=O)OCS)=NO + water, O: oxime formation | -11.6 | -10.1
CC(=O)CC(=O)OCS(C)(=O)=O + chlorine, ClCl → CS(=O)(=O)COC(=O)CC(=O)CCl + hydrogen chloride, Cl: chlorination of a saturated carbon | -24.1 | -23.2
CC(=O)CC(=O)OCS(C)(=O)=O + hydroxylamine, NO → CC(CC(=O)OCS(C)(=O)=O)=NO + water, O: oxime formation | -10.7 | -8.7
CC(=O)CC(=O)OCS(C)(=O)=O + chlorine, ClCl → CC(=O)C(Cl)C(=O)OCS(C)(=O)=O + hydrogen chloride, Cl: chlorination of a saturated carbon | -23.9 | -22.9
CC(=O)CC(=O)OCS(C)(=O)=O + hydrogen cyanide, C#N → CC(O)(C#N)CC(=O)OCS(C)(=O)=O: addition of hydrogen cyanide to the carbonyl group | -11.4 | 0.8
CC(=O)CC(=O)OCS(C)(=O)=O + hydrogen, [H][H] → CC(O)CC(=O)OCS(C)(=O)=O: hydrogenation of the C=O bond | -17.9 | -8.1
CC(=O)CC(=O)OCS(C)(=O)=O + methylamine, CN → CN=C(C)CC(=O)OCS(C)(=O)=O + water, O: imine formation with methylamine | -0.3 | 0.8
CC(=O)CC(=O)OCS(C)(=O)=O + water, O → CC(O)(O)CC(=O)OCS(C)(=O)=O: hydration of the carbonyl group | -9.0 | 3.6
CC(=O)CC(=O)OCS(C)(=O)=O + methanol, CO → COC(C)(O)CC(=O)OCS(C)(=O)=O: addition of methanol to the carbonyl group | -11.0 | 2.9
CC(=O)CC(=O)OC[N+](=O)[O-] + water, O → CC(=O)CC(=O)O + O=[N+]([O-])CO: hydrolysis of the C(=O)-O bond | -0.1 | -2.1
CC(=O)CC(=O)OC[N+](=O)[O-] + hydrogen, [H][H] → CC(O)CC(=O)OC[N+](=O)[O-]: hydrogenation of the C=O bond | -17.4 | -7.9
CC(=O)CC(=O)OC[N+](=O)[O-] + chlorine, ClCl → CC(=O)C(Cl)C(=O)OC[N+](=O)[O-] + hydrogen chloride, Cl: chlorination of a saturated carbon | -23.0 | -22.4
CC(=O)CC(=O)OC[N+](=O)[O-] + 3 hydrogen, [H][H] → CC(=O)CC(=O)OCN + 2 water, O: reduction of the nitro group with hydrogen | -110.7 | -108.0
CC(=O)CC(=O)OC[N+](=O)[O-] + hydroxylamine, NO → CC(CC(=O)OC[N+](=O)[O-])=NO + water, O: oxime formation | -12.0 | -10.6
CC(=O)CC(=O)OC[N+](=O)[O-] + methane, C → acetaldehyde, CC=O + CCC(=O)OC[N+](=O)[O-]: exchange of groups with methane | 6.5 | 4.0
CC(=O)CC(=O)OC[N+](=O)[O-] + water, O → CC(O)(O)CC(=O)OC[N+](=O)[O-]: hydration of the carbonyl group | -9.0 | 3.3
CC(=O)CC(=O)OC[N+](=O)[O-] + hydrogen cyanide, C#N → CC(O)(C#N)CC(=O)OC[N+](=O)[O-]: addition of hydrogen cyanide to the carbonyl group | -11.8 | 0.3